Geometry and vibrations, calculated (gas phase, Å, at the energy minimum)

CCO/C(=C/N1CC[C@@H](NN)C1)C(=O)Nc1cnsc1CC, C14H23N5O2S:

45
C14H23N5O2S
N 0.544 4.718 -1.869
H 2.566 4.565 -2.254
C 2.321 -2.606 2.449
N 1.172 2.035 -0.676
S -4.366 -3.722 0.133
C -2.273 -3.929 2.031
H -0.260 1.812 -2.217
O 1.010 -0.805 1.619
H 3.136 -3.292 2.228
C 2.073 -1.697 1.271
H 1.053 0.658 -2.257
H 2.964 -1.114 1.025
C -2.386 -2.202 0.119
C 1.752 3.906 -1.962
N -4.367 -2.569 -1.037
H 1.788 -2.266 0.380
C 1.264 1.136 0.329
H 1.177 2.932 -3.839
H 1.431 -3.191 2.678
H 3.051 2.997 -0.488
N 0.190 5.237 -3.151
C 0.581 -0.018 0.551
N -1.158 -1.615 0.423
C -2.877 -3.275 0.829
H 2.012 1.375 1.080
H -0.279 6.118 -2.997
H -3.490 -2.931 3.515
H 1.680 3.890 0.208
H -1.976 -2.103 3.175
H 2.583 -2.023 3.330
O -1.278 0.229 -0.919
H -2.727 -4.909 2.181
C -3.272 -1.840 -0.935
C -0.681 -0.430 -0.077
H -0.458 4.625 -3.634
H -0.645 -1.973 1.212
C 1.635 2.687 -2.883
H -1.971 -3.574 4.151
H -0.209 4.152 -1.488
H -3.101 -1.028 -1.621
H -1.211 -4.114 1.839
H 2.630 2.286 -3.078
C -2.434 -3.084 3.296
C 1.993 3.248 -0.614
C 0.810 1.702 -2.059

Harmonic vibrations (cm^-1): 11, 27, 33, 35, 43, 50, 72, 78, 96, 103, 120, 137, 160, 187, 201, 209, 225, 232, 251, 264, 268, 287, 304, 310, 362, 374, 390, 398, 411, 457, 494, 530, 554, 594, 610, 631, 683, 695, 723, 752, 762, 770, 788, 788, 814, 820, 841, 877, 896, 899, 916, 931, 932, 936, 970, 976, 988, 1008, 1028, 1077, 1083, 1089, 1132, 1135, 1146, 1163, 1177, 1180, 1186, 1190, 1206, 1220, 1248, 1259, 1275, 1298, 1300, 1303, 1320, 1326, 1339, 1354, 1356, 1376, 1386, 1398, 1399, 1418, 1426, 1431, 1459, 1491, 1493, 1498, 1502, 1506, 1515, 1516, 1517, 1523, 1529, 1533, 1625, 1659, 1678, 1730, 3008, 3010, 3020, 3040, 3045, 3052, 3055, 3063, 3081, 3095, 3107, 3110, 3118, 3123, 3126, 3127, 3127, 3135, 3255, 3459, 3474, 3582, 3604
Zero-point energy: 10.296 eV
Entropy at 298.15 K (vibrations below 60 cm^-1 counted as 60): 680.0 J/(mol K)
Rotational constants (GHz): 0.404, 0.124, 0.100

CCO/C(=C\N1CC[C@@H](NN)C1)C(=O)Nc1cnsc1CC, C14H23N5O2S:

45
C14H23N5O2S
C -2.252 4.016 0.577
N -0.428 2.344 0.096
C 0.922 1.365 -2.813
H 1.689 -4.546 0.543
H 1.829 4.122 -0.124
H 1.642 2.912 2.089
H 0.915 -0.758 -2.458
H 1.235 -4.634 -1.160
C 1.457 4.630 0.770
C 0.944 -2.670 -0.293
N -0.421 -2.377 -0.742
C -0.038 4.652 0.735
N -2.443 5.275 0.923
H -0.015 -4.777 2.110
N -0.695 -4.268 1.555
H -2.078 -5.591 2.231
O -2.404 1.199 0.052
H -2.296 -4.037 2.706
N -2.023 -4.624 1.931
C 1.997 3.940 2.024
C -0.383 0.037 -0.438
H 1.383 2.269 -2.418
C -0.995 -1.166 -0.526
C -0.468 -4.560 0.146
C -1.189 1.219 -0.083
C -1.255 -3.580 -0.707
H -0.160 1.488 -2.790
H 0.564 2.208 -0.007
H -2.072 -1.150 -0.427
H 3.086 3.925 2.019
H 1.838 5.650 0.717
H -3.095 3.369 0.408
H 2.432 0.044 -2.020
C 1.348 0.146 -2.024
H -0.713 -5.597 -0.111
H 1.691 -2.289 -0.987
S -0.988 6.015 1.115
H 1.663 4.464 2.917
H -1.398 -3.983 -1.713
C 0.972 -4.194 -0.198
H 1.114 -2.204 0.679
H 1.229 1.252 -3.853
C -0.892 3.608 0.458
H -2.229 -3.367 -0.271
O 0.978 0.221 -0.639

Harmonic vibrations (cm^-1): 13, 18, 34, 35, 51, 58, 76, 87, 108, 120, 126, 150, 160, 178, 198, 221, 223, 255, 260, 270, 282, 289, 299, 318, 366, 380, 380, 402, 432, 490, 512, 535, 570, 595, 607, 624, 679, 692, 720, 741, 761, 780, 801, 812, 817, 838, 842, 868, 892, 897, 920, 924, 937, 947, 958, 966, 980, 1009, 1029, 1069, 1089, 1091, 1107, 1121, 1129, 1162, 1168, 1169, 1190, 1202, 1217, 1232, 1248, 1251, 1278, 1303, 1308, 1327, 1332, 1340, 1350, 1355, 1373, 1380, 1393, 1398, 1407, 1416, 1417, 1428, 1458, 1484, 1492, 1494, 1500, 1503, 1504, 1513, 1515, 1515, 1523, 1529, 1628, 1674, 1678, 1735, 3000, 3022, 3030, 3035, 3040, 3041, 3050, 3061, 3080, 3095, 3096, 3114, 3118, 3118, 3119, 3126, 3130, 3191, 3255, 3462, 3480, 3588, 3608
Zero-point energy: 10.315 eV
Entropy at 298.15 K (vibrations below 60 cm^-1 counted as 60): 672.2 J/(mol K)
Rotational constants (GHz): 0.509, 0.110, 0.103

CCO/C(=C/Oc1nncs1)c1cc[nH]c1, C10H11N3O2S:

27
C10H11N3O2S
O -1.683 -0.754 0.045
O 1.752 0.390 0.183
C 0.604 -0.349 0.472
C 0.208 1.908 -1.741
H -2.880 0.709 -1.678
C 2.823 0.120 0.922
H -3.319 -2.793 0.129
N 2.900 -0.757 1.873
H -1.341 -1.369 1.982
H 5.989 0.175 2.195
S 4.278 1.003 0.610
H -3.752 -1.632 1.391
C -1.934 1.200 -1.810
C -0.530 -0.064 -0.186
H -2.491 2.603 -3.275
H 1.246 2.010 -1.489
C -3.025 -2.386 1.095
N 4.155 -0.788 2.433
C -0.721 0.968 -1.195
H -0.905 -2.537 0.723
C -1.644 -1.787 1.018
H -0.141 3.476 -3.282
N -1.769 2.228 -2.690
C -0.472 2.666 -2.657
H -3.040 -3.190 1.829
H 0.728 -1.110 1.220
C 4.964 0.061 1.885

Harmonic vibrations (cm^-1): 11, 29, 49, 63, 85, 112, 119, 201, 204, 246, 257, 264, 309, 331, 375, 451, 494, 550, 561, 567, 619, 625, 640, 684, 712, 714, 748, 766, 809, 809, 812, 846, 868, 903, 905, 919, 959, 1061, 1079, 1086, 1097, 1120, 1155, 1160, 1189, 1219, 1252, 1273, 1299, 1312, 1324, 1398, 1404, 1427, 1444, 1472, 1480, 1494, 1510, 1530, 1534, 1540, 1589, 1720, 3013, 3052, 3056, 3133, 3138, 3246, 3270, 3284, 3287, 3296, 3695
Zero-point energy: 5.595 eV
Entropy at 298.15 K (vibrations below 60 cm^-1 counted as 60): 520.9 J/(mol K)
Rotational constants (GHz): 0.660, 0.279, 0.197